Vibrations (computed, gas phase, harmonic)

COc1ccc(C(F)F)c(NC(=O)CS(=O)(=O)C/C(CO)=N\O)c1, C13H16F2N2O6S:

Harmonic vibrations (cm^-1): 10, 23, 36, 54, 60, 66, 73, 83, 102, 107, 116, 136, 150, 164, 189, 226, 226, 244, 261, 274, 282, 289, 320, 338, 347, 356, 368, 371, 399, 433, 439, 453, 477, 504, 516, 545, 569, 581, 589, 618, 639, 650, 676, 704, 726, 769, 790, 807, 818, 858, 871, 900, 908, 932, 964, 967, 968, 986, 1007, 1068, 1078, 1084, 1114, 1133, 1140, 1164, 1182, 1194, 1203, 1211, 1226, 1239, 1253, 1270, 1285, 1309, 1319, 1325, 1354, 1367, 1379, 1389, 1411, 1421, 1431, 1434, 1450, 1475, 1488, 1502, 1507, 1517, 1532, 1608, 1649, 1683, 1700, 1757, 3026, 3062, 3065, 3078, 3078, 3096, 3124, 3159, 3161, 3163, 3215, 3232, 3260, 3550, 3817, 3836
Zero-point energy: 188.9 kcal/mol
Entropy at 298.15 K (vibrations below 60 cm^-1 counted as 60): 690.1 J/(mol K)
Rotational constants (GHz): 0.304, 0.154, 0.134

COc1ccc(C(N)=O)cc1SC, C9H11NO2S:

Harmonic vibrations (cm^-1): 50, 61, 77, 114, 136, 145, 175, 188, 235, 267, 302, 325, 348, 364, 406, 469, 471, 521, 572, 588, 606, 693, 725, 735, 742, 775, 844, 880, 924, 979, 983, 997, 1063, 1095, 1107, 1160, 1168, 1182, 1213, 1294, 1300, 1328, 1349, 1386, 1417, 1471, 1480, 1498, 1508, 1516, 1534, 1614, 1628, 1643, 1754, 3029, 3054, 3101, 3146, 3162, 3163, 3190, 3208, 3226, 3602, 3733
Zero-point energy: 118.7 kcal/mol
Entropy at 298.15 K (vibrations below 60 cm^-1 counted as 60): 483.4 J/(mol K)
Rotational constants (GHz): 1.141, 0.449, 0.337